Tautomers (computed, isolated molecules, 298.15 K, ±0.3 kcal/mol):

| tautomer A | tautomer B | ΔH (A to B) (kcal/mol) | ΔG (A to B) (kcal/mol) |
| --- | --- | --- | --- |
| CC1CC(=O)N1 | CC1C=C(O)N1 | 31.7 | 32.0 |
| CC1CC(=O)N1 | CC1CC(O)=N1 | 15.3 | 15.7 |